Calculated electron affinities of radicals (isolated molecules, 298.15 K, ±0.5 kcal/mol):

radical	anion	electron affinity (kcal/mol)
O=C(O)[CH]CCCCC(=O)O	O=C(O)[CH-]CCCCC(=O)O	55.6
[O]C(=O)CCCCCC(=O)O	O=C([O-])CCCCCC(=O)O	81.6